Calculated geometry (isolated molecules, Å, at the energy minimum)

28
C9H15NO3
H -2.272 -2.591 2.614
H -0.960 2.085 -1.410
C -0.464 0.695 0.116
O -0.785 -0.686 0.428
H 1.427 -0.219 -3.217
H 1.236 1.904 -0.160
H -2.537 -2.634 0.856
H -0.742 -0.851 -2.212
H 1.232 1.432 -2.655
C -1.110 1.018 -1.222
H 1.486 -1.039 -0.878
O 2.981 0.283 1.350
C -0.511 0.205 -2.363
C 1.800 0.578 1.359
C -1.472 -0.937 1.552
H 2.722 0.179 -1.108
H -0.895 1.324 0.892
C 1.647 0.021 -1.087
H -0.970 0.503 -3.306
H 1.621 0.562 3.361
H -0.941 -2.998 1.496
N 1.118 0.773 2.518
H 0.113 0.795 2.563
H -2.186 0.854 -1.142
O -1.759 -0.100 2.375
C 1.002 0.388 -2.418
C 1.052 0.844 0.054
C -1.830 -2.389 1.646
SMILES: CC(=O)O[C@@H]1CCCC[C@@H]1C(N)=O

31
C11H18O2
H 2.439 -3.522 -0.100
O -0.540 -2.861 0.606
H -2.637 0.564 -0.618
H 1.217 0.759 -1.662
C 0.055 1.493 2.417
H -2.170 1.793 0.546
H 2.409 -2.647 1.423
H 0.698 -0.490 -2.781
H 1.016 1.588 0.445
C 0.591 -2.546 0.330
H 2.053 0.509 2.421
O 0.914 -1.472 -0.405
C -1.794 1.162 -0.260
H -2.067 2.655 -1.793
H -0.983 -1.293 -1.187
C 1.002 0.336 2.248
C -0.181 -0.637 -0.840
H 1.535 -4.192 1.284
H 0.465 2.449 2.704
C -0.728 1.126 -2.526
C -1.271 2.014 -1.412
H -1.549 0.534 -2.942
C -0.722 0.222 0.305
H -0.328 1.729 -3.342
C 0.350 0.185 -1.998
H -1.201 -0.451 1.020
H -0.925 1.278 2.818
C 1.823 -3.286 0.764
H -0.478 2.676 -1.053
H 0.644 -0.640 2.544
C 0.364 0.966 1.044
SMILES: CC(=O)O[C@@H]1CCCC[C@@H]1C1CC1

28
C9H16O3
H -1.081 2.125 -0.787
H 2.194 0.927 0.597
H 2.798 -2.081 2.057
O 0.627 -1.244 0.836
H 0.571 1.759 1.836
C -0.517 1.503 -1.486
O 0.631 -0.003 2.718
C 0.982 -0.980 2.097
C 0.475 0.654 -0.688
H 1.086 0.070 -1.387
H -2.878 -0.972 -2.009
C -1.234 -1.201 -0.636
C 1.420 1.538 0.122
H -2.179 1.284 -2.845
C -0.293 -0.335 0.178
H -0.908 0.093 -3.063
H 2.105 -1.842 3.678
C -2.218 -0.337 -1.417
H 1.923 2.226 -0.558
C 1.879 -2.052 2.639
H -2.851 0.216 -0.717
H -1.757 -1.887 0.031
H 1.396 -3.022 2.543
C -1.473 0.649 -2.309
H 0.041 2.183 -2.132
H -0.641 -1.805 -1.327
H -0.846 0.203 0.949
O 0.749 2.331 1.080
SMILES: CC(=O)O[C@@H]1CCCC[C@H]1CO

24
C8H13FO2
H -1.267 -2.295 -0.359
H -2.202 -0.720 1.467
H 0.809 -1.295 -1.283
C -1.345 -1.459 -1.060
F -0.761 1.345 1.989
C -2.521 -0.574 -0.662
H -0.090 0.130 -1.800
C 2.528 0.236 0.469
H -3.446 -1.149 -0.642
C -2.275 0.059 0.704
H 3.664 1.709 -0.559
O 1.340 0.836 0.265
H 0.349 -0.782 1.072
C -0.045 -0.662 -1.048
C -0.983 0.847 0.710
H 3.469 2.014 1.161
H -3.092 0.720 0.990
H -2.651 0.212 -1.412
H 4.584 0.734 0.614
C 3.643 1.236 0.421
O 2.656 -0.947 0.659
C 0.187 -0.019 0.310
H -1.044 1.710 0.042
H -1.506 -1.888 -2.049
SMILES: CC(=O)O[C@@H]1CCCC[C@H]1F

30
C10H16O4
O 0.809 1.355 0.454
H -0.064 -1.344 3.786
C -0.691 -0.414 -0.021
H -1.638 -2.155 3.993
O -2.483 -1.025 1.856
C -1.136 -1.463 -1.026
O 2.977 1.328 -0.153
C -0.146 -0.111 -2.887
C 2.236 2.844 1.563
H -1.690 -1.613 -3.101
C 0.533 0.325 -0.511
O -0.324 -1.045 1.218
H 1.903 2.472 2.529
H -2.221 -0.133 -2.323
C -1.390 -0.840 -2.394
H -0.492 1.702 -1.774
H -2.030 -1.954 -0.644
H -1.497 0.294 0.175
C -1.331 -1.300 2.074
H -0.331 0.357 -3.854
H 1.605 3.690 1.300
H 0.663 -0.831 -3.032
C -0.815 -1.971 3.312
C 2.088 1.769 0.528
H 3.274 3.153 1.616
H -0.348 -2.217 -1.103
H -0.337 -2.910 3.041
C 0.289 0.945 -1.877
H 1.385 -0.354 -0.547
H 1.200 1.448 -2.199
SMILES: CC(=O)O[C@@H]1CCCC[C@H]1OC(C)=O

30
C9H16O4S
C -0.763 1.360 -2.056
H 1.413 -1.478 2.380
C 1.228 -1.469 1.309
H -0.716 2.546 0.878
H -1.284 3.358 -1.554
H 0.306 3.289 2.151
H -1.671 2.884 -3.221
H -0.185 -3.663 -0.969
O -0.079 0.897 -2.928
O 1.682 0.937 2.841
C -1.659 2.556 -2.189
C 0.302 -2.741 -0.652
H 1.241 -2.670 -1.206
H -0.745 -1.483 -2.074
C 0.060 -0.249 -0.533
O 1.967 1.717 0.499
H 2.195 -1.329 0.817
H -2.664 2.308 -1.857
O -0.819 0.860 -0.800
H 0.998 -0.074 -1.060
H -0.618 -0.358 1.513
H -1.554 -1.646 -0.513
H 1.263 -3.605 1.082
S 1.123 1.223 1.550
C 0.597 -2.776 0.842
C -0.186 2.381 1.809
H -0.333 -2.945 1.393
C 0.324 -0.283 0.963
C -0.579 -1.547 -0.999
H -0.845 1.998 2.583
SMILES: CC(=O)O[C@@H]1CCCC[C@H]1S(C)(=O)=O